# Geometry and vibrations, computed (isolated molecules, Å, at the energy minimum)

## C[C@@H]1CCC[C@H]2CCNC[C@@H]2C1, C11H21N

Frequencies (harmonic, cm-1): 77, 99, 138, 205, 221, 253, 267, 302, 319, 339, 360, 378, 403, 475, 484, 518, 534, 612, 749, 794, 797, 847, 856, 873, 898, 932, 947, 980, 985, 1001, 1015, 1049, 1073, 1083, 1092, 1113, 1117, 1144, 1152, 1161, 1188, 1204, 1223, 1232, 1259, 1283, 1293, 1308, 1319, 1334, 1343, 1354, 1358, 1371, 1376, 1389, 1396, 1396, 1402, 1406, 1412, 1416, 1479, 1484, 1489, 1490, 1495, 1498, 1501, 1505, 1507, 1510, 2961, 2973, 3001, 3005, 3008, 3011, 3012, 3015, 3021, 3024, 3027, 3044, 3050, 3055, 3061, 3072, 3073, 3087, 3097, 3106, 3506
Zero-point energy: 814 kJ/mol
Entropy at 298.15 K (vibrations below 60 cm^-1 counted as 60): 430.9 J/(mol K)
Rotational constants (GHz): 1.636, 0.629, 0.487

33
C[C@@H]1CCC[C@H]2CCNC[C@@H]2C1
C -2.2426 1.3140 -0.1688
H 1.3337 -1.4876 2.7177
H -0.7549 -2.2909 0.6894
H -3.0713 2.5962 -1.7078
C -2.3923 1.7480 -1.6229
H 3.8673 -0.2732 0.2298
H -0.7779 2.9554 -1.8475
H -0.4573 0.1852 -2.6825
C 0.0982 0.6061 -0.6470
H -0.8669 -2.1993 2.4246
H -1.9077 2.1657 0.4337
H 0.4472 1.4868 -0.0888
H 0.8498 -1.3981 -0.9826
C -0.1332 1.0508 -2.0944
H 1.4336 -2.6628 1.4303
H -2.1624 -0.3928 1.7961
C 3.2750 -1.0439 0.7232
N -1.1297 2.1005 -2.2617
C 1.0582 -1.6644 1.6747
C 1.8068 -0.6416 0.8141
H 2.0088 -0.1167 -1.2534
H 0.8057 1.3973 -2.5296
H 1.7599 0.3276 1.3209
C -0.4660 -1.6830 1.5506
H -3.2122 1.0020 0.2286
C -1.1426 -0.3183 1.4105
C 1.2077 -0.4428 -0.5825
H 3.6990 -1.2178 1.7129
H 3.3784 -1.9672 0.1498
H -0.6370 0.4306 2.0292
C -1.2351 0.1740 -0.0333
H -1.6093 -0.6664 -0.6359
H -2.8310 0.9266 -2.1973

## C[C@@H]1CCC[C@H]2CN(P(C)C)C[C@H]21, C11H22NP

Frequencies (harmonic, cm-1): 30, 48, 94, 129, 145, 170, 202, 216, 221, 250, 280, 289, 301, 338, 345, 358, 399, 424, 476, 487, 615, 646, 680, 712, 786, 819, 824, 855, 860, 868, 872, 903, 910, 956, 961, 974, 996, 1002, 1032, 1049, 1066, 1103, 1110, 1116, 1157, 1166, 1177, 1209, 1225, 1238, 1265, 1274, 1295, 1307, 1317, 1322, 1333, 1335, 1354, 1370, 1379, 1386, 1392, 1407, 1409, 1415, 1462, 1466, 1475, 1481, 1486, 1492, 1503, 1504, 1506, 1524, 1534, 2964, 2998, 3006, 3011, 3014, 3022, 3024, 3026, 3026, 3029, 3037, 3046, 3061, 3064, 3078, 3087, 3098, 3106, 3111, 3114, 3118, 3129
Zero-point energy: 833 kJ/mol
Entropy at 298.15 K (vibrations below 60 cm^-1 counted as 60): 492.7 J/(mol K)
Rotational constants (GHz): 1.236, 0.433, 0.390

35
C[C@@H]1CCC[C@H]2CN(P(C)C)C[C@H]21
H 2.8351 -0.3898 -1.3398
N -0.4539 1.0232 0.7255
P -1.1697 2.4593 1.2524
H -0.3370 3.4077 -0.8601
C -1.8540 -2.7034 0.0576
H 0.5580 2.9459 2.9006
H 2.6471 -1.9535 -0.5712
H -0.1615 4.4208 2.2582
C -1.2918 3.3693 -0.3331
C -0.7656 -1.7714 -0.4587
C 0.1079 -1.2503 0.6877
H -2.4914 -3.0439 -0.7586
C 2.0924 -1.0921 -0.9538
C 1.3294 -0.4534 0.1997
C 0.7488 0.9332 -0.1053
H 1.0575 3.5584 1.3087
H 1.4768 1.7162 0.1259
H 0.4884 1.0327 -1.1632
H -0.5568 -2.8487 -2.3104
H -1.2402 -0.9065 -0.9358
C 1.1693 -1.5692 -2.0690
H -0.1142 -0.1112 2.5083
H -1.4061 -3.5848 0.5216
H -2.4905 -2.2211 0.7983
H 0.5533 -3.3603 -1.0499
C 0.2133 3.4324 1.9884
H 2.0057 -0.3453 1.0521
H -2.0348 2.8948 -0.9720
H 0.6988 -0.7151 -2.5635
H 0.4224 -2.0995 1.3017
H -1.6579 -0.4008 1.6976
H 1.7514 -2.0894 -2.8309
C -0.6021 -0.1937 1.5279
H -1.6146 4.3902 -0.1284
C 0.0867 -2.4805 -1.5085

## C[C@@H]1CCC[C@@H]2CNCC[C@@H]21, C10H19N

Frequencies (harmonic, cm-1): 121, 156, 186, 217, 255, 284, 312, 325, 367, 398, 418, 468, 487, 549, 587, 635, 765, 811, 836, 856, 870, 904, 914, 935, 962, 983, 1004, 1009, 1036, 1068, 1070, 1080, 1115, 1123, 1156, 1169, 1187, 1199, 1219, 1244, 1253, 1280, 1300, 1310, 1334, 1338, 1342, 1356, 1367, 1378, 1383, 1398, 1408, 1412, 1417, 1429, 1482, 1486, 1492, 1498, 1501, 1503, 1510, 1512, 1513, 2923, 2927, 2979, 2991, 3006, 3014, 3020, 3029, 3034, 3047, 3064, 3067, 3071, 3080, 3086, 3096, 3102, 3108, 3539
Zero-point energy: 740 kJ/mol
Entropy at 298.15 K (vibrations below 60 cm^-1 counted as 60): 399.3 J/(mol K)
Rotational constants (GHz): 1.653, 0.982, 0.729

30
C[C@@H]1CCC[C@@H]2CNCC[C@@H]21
H -2.4367 1.6357 0.9214
C 1.5881 -1.7705 -0.3012
C 0.1152 -0.4084 1.2219
H 2.3309 1.8813 -2.2076
N -2.3279 -0.4686 1.2216
H -1.2814 -0.1631 -1.2416
C 1.3600 1.8296 -1.7148
C -1.1486 -0.3804 2.0737
H 0.6084 1.6626 -2.4869
H 0.9674 -0.2275 1.8873
C 1.5512 -0.6511 -1.3345
H 1.7084 -2.7368 -0.7935
C -1.2302 0.7147 -0.5955
H 1.1615 2.7997 -1.2567
C 0.3272 -1.7658 0.5545
H 2.1880 0.8731 0.0013
H -1.1482 0.5450 2.6722
H 0.0911 1.6771 0.7583
H 2.4792 -0.6343 -1.9107
H -1.1527 -1.2248 2.7647
C -2.4226 0.6936 0.3488
C 1.3429 0.7130 -0.6796
C 0.0807 0.7350 0.1946
H -1.2951 1.5962 -1.2347
H 0.7448 -0.8390 -2.0499
H 0.3892 -2.5379 1.3252
H -3.3533 0.6340 -0.2152
H 2.4624 -1.6323 0.3428
H -3.1584 -0.5416 1.7926
H -0.5418 -2.0084 -0.0589